**Reaction enthalpies from bond strengths (calculated, isolated molecules, 298.15 K, bond dissociation enthalpies in kJ/mol, ±2 kJ/mol)**

CC(C)C1=NOCC1 + C -> CCC(C)C1=NOCC1 + [H][H]: ΔH 52 kJ/mol
  broken: C-H in CC(C)C1=NOCC1 427, C-H in C 438
  formed: C-C in CCC(C)C1=NOCC1 378, H-H in [H][H] 435